## House of single atoms of H and O, H8O8, calculated

Start (Å):
O -1.93 -0.03 0.07
H -1.10 0.02 -0.12
O -0.14 0.03 -0.08
H 0.80 0.05 0.04
O 1.76 -0.02 -0.09
H 1.93 0.58 0.01
O 1.93 1.62 -0.10
H 1.98 2.51 0.02
O 1.29 3.23 0.07
H 0.74 3.82 -0.11
O 0.01 4.57 0.02
H -0.54 3.95 0.05
O -1.18 3.24 0.03
H -1.82 2.64 -0.07
O -1.91 1.74 -0.00
H -1.95 0.96 -0.02

Relaxed: H2O2 and 6 HO
Energy released: 914 kcal/mol, ±2%

Relaxed positions (Å):
O -2.19 -0.40 0.85
H -1.37 -0.57 0.33
O 0.06 -0.78 -0.75
H 0.95 -0.58 -0.39
O 2.56 -0.18 0.27
H 2.79 0.76 0.10
O 2.95 2.52 -0.23
H 3.69 3.04 0.10
O 1.95 2.79 0.80
H 1.35 3.38 0.30
O 0.25 4.48 -0.61
H -0.72 4.35 -0.53
O -2.52 4.18 -0.37
H -2.94 3.30 -0.28
O -3.74 1.69 -0.11
H -3.20 0.94 0.23

Heated to 2200 K, 1.5 ps at each temperature: 3 H2O2 and 2 HO